# Conformers of C[C@H]1CO[C@H](CCO)[C@@H]1[C@](C)(C(N)=O)[C@]12CCS[C@H]1CCS2 (calculated, isolated molecules, atoms numbered as in the SMILES, hydrogens last, from a machine-learned potential, ±0.1 kcal/mol)

conformer: shape, energy above the lowest (kcal/mol)
1: O4-C5-C6-C7 57°; C5-C6-C7-O8 -72°; C6-C7-O8-H34 52°; C5-C9-C10-C11 -73°; C9-C10-C12-N13 -55°; hydrogen bond O8-H···O4 1.95 Å, 0.00
2: O4-C5-C6-C7 54°; C5-C6-C7-O8 -72°; C6-C7-O8-H34 55°; C5-C9-C10-C11 -60°; C9-C10-C12-N13 -57°; hydrogen bond O8-H···O4 1.97 Å, 0.30
3: O4-C5-C6-C7 -55°; C5-C6-C7-O8 168°; C6-C7-O8-H34 -179°; C5-C9-C10-C11 -71°; C9-C10-C12-N13 -48°, 0.82
4: O4-C5-C6-C7 58°; C5-C6-C7-O8 174°; C6-C7-O8-H34 173°; C5-C9-C10-C11 54°; C9-C10-C12-N13 140°, 1.96
5: O4-C5-C6-C7 137°; C5-C6-C7-O8 -49°; C6-C7-O8-H34 -59°; C5-C9-C10-C11 54°; C9-C10-C12-N13 -54°, 2.45